Bond lengths and angles, computed (isolated molecules, atoms numbered as in the SMILES, hydrogens last)

C#CCNCC

bond: length (Å)
C1#C2: 1.206
C2-C3: 1.473
C3-N4: 1.456
N4-C5: 1.458
C5-C6: 1.515

angle: value (degrees)
C1-C2-C3: 177.5
C2-C3-N4: 114.8
C3-N4-C5: 113.1
N4-C5-C6: 110.2

O=C(O)C[P@H]Cc1ccco1

bond: length (Å)
O1=C2: 1.204
C2-O3: 1.347
C2-C4: 1.498
C4-P5: 1.857
P5-C6: 1.863
C6-C7: 1.481
C7:C8: 1.357
C8:C9: 1.433
C9:C10: 1.355
C10:O11: 1.360
O11:C7: 1.364

angle: value (degrees)
O1-C2-O3: 122.9
O1-C2-C4: 124.9
O3-C2-C4: 112.2
C2-C4-P5: 117.5
C4-P5-C6: 103.3
P5-C6-C7: 117.1
C6-C7-C8: 133.6
C6-C7-O11: 116.4
C8-C7-O11: 110.0
C7-C8-C9: 106.4
C8-C9-C10: 106.0
C9-C10-O11: 110.6
C10-O11-C7: 107.0

COCc1cccc(N[C@H]2S[C@H]2S(=O)(=O)c2nnco2)c1

bond: length (Å)
C1-O2: 1.412
O2-C3: 1.421
C3-C4: 1.498
C4:C5: 1.393
C5:C6: 1.388
C6:C7: 1.390
C7:C8: 1.396
C8-N9: 1.407
N9-C10: 1.420
C10-S11: 1.802
S11-C12: 1.796
C12-S13: 1.771
S13=O14: 1.428
S13=O15: 1.423
S13-C16: 1.774
C16:N17: 1.287
N17:N18: 1.400
N18:C19: 1.289
C19:O20: 1.355
C8:C21: 1.398
C21:C4: 1.390
C12-C10: 1.503
O20:C16: 1.345

angle: value (degrees)
C1-O2-C3: 111.1
O2-C3-C4: 108.6
C3-C4-C5: 120.3
C3-C4-C21: 119.9
C5-C4-C21: 119.7
C4-C5-C6: 119.5
C5-C6-C7: 120.9
C6-C7-C8: 120.0
C7-C8-N9: 122.6
C7-C8-C21: 118.8
N9-C8-C21: 118.5
C8-N9-C10: 119.2
N9-C10-S11: 118.3
N9-C10-C12: 123.4

Nc1ccc(/C=C\C(=O)Cc2ccco2)cc1

bond: length (Å)
N1-C2: 1.392
C2:C3: 1.399
C3:C4: 1.385
C4:C5: 1.399
C5-C6: 1.465
C6=C7: 1.344
C7-C8: 1.485
C8=O9: 1.216
C8-C10: 1.522
C10-C11: 1.489
C11:C12: 1.357
C12:C13: 1.434
C13:C14: 1.354
C14:O15: 1.361
C5:C16: 1.398
C16:C17: 1.385
C17:C2: 1.396
O15:C11: 1.364

angle: value (degrees)
N1-C2-C3: 120.5
N1-C2-C17: 120.6
C3-C2-C17: 118.8
C2-C3-C4: 120.5
C3-C4-C5: 121.1
C4-C5-C6: 120.6
C4-C5-C16: 117.9
C6-C5-C16: 121.5
C5-C6-C7: 126.2
C6-C7-C8: 126.6
C7-C8-O9: 120.3
C7-C8-C10: 119.0
O9-C8-C10: 120.4
C8-C10-C11: 113.4

C=C[C@H]([SiH3])O/C=C/CCO

bond: length (Å)
C1=C2: 1.333
C2-C3: 1.497
C3-Si4: 1.896
C3-O5: 1.432
O5-C6: 1.360
C6=C7: 1.336
C7-C8: 1.499
C8-C9: 1.524
C9-O10: 1.415

angle: value (degrees)
C1-C2-C3: 124.4
C2-C3-Si4: 110.4
C2-C3-O5: 112.0
Si4-C3-O5: 105.3
C3-O5-C6: 117.0
O5-C6-C7: 128.3
C6-C7-C8: 121.5
C7-C8-C9: 111.1
C8-C9-O10: 111.9

C=C[C@H]([SiH3])O/C=C\CCO

bond: length (Å)
C1=C2: 1.333
C2-C3: 1.495
C3-Si4: 1.896
C3-O5: 1.439
O5-C6: 1.374
C6=C7: 1.332
C7-C8: 1.502
C8-C9: 1.520
C9-O10: 1.415

angle: value (degrees)
C1-C2-C3: 124.0
C2-C3-Si4: 111.7
C2-C3-O5: 111.7
Si4-C3-O5: 105.7
C3-O5-C6: 114.4
O5-C6-C7: 124.0
C6-C7-C8: 130.6
C7-C8-C9: 117.8
C8-C9-O10: 113.2